Calculated deprotonation enthalpies (isolated molecules, 298.15 K, ±0.6 kcal/mol)

CCCC(=O)Cc1ccc(C#N)cc1:

{"ion_formed": "CCCC(=O)[CH-]c1ccc(C#N)cc1", "atom": "C", "deprotonation_enthalpy_kcal_per_mol": 335.6}
{"ion_formed": "CC[CH-]C(=O)Cc1ccc(C#N)cc1", "atom": "C", "deprotonation_enthalpy_kcal_per_mol": 353.0}

CS(=O)(=O)c1cncc(CCCC2Cc3cnncc32)c1CN:

{"ion_formed": "[CH2-]S(=O)(=O)c1cncc(CCCC2Cc3cnncc32)c1CN", "atom": "C", "deprotonation_enthalpy_kcal_per_mol": 353.6}
{"ion_formed": "CS(=O)(=O)c1cncc(CCCC2Cc3cnncc32)c1C[NH-]", "atom": "N", "deprotonation_enthalpy_kcal_per_mol": 363.9}

NCCNC(=O)OCCO:

{"ion_formed": "NCC[N-]C(=O)OCCO", "atom": "N", "deprotonation_enthalpy_kcal_per_mol": 349.6}
{"ion_formed": "NCCNC(=O)OCC[O-]", "atom": "O", "deprotonation_enthalpy_kcal_per_mol": 350.4}